# Conformers, calculated (gas phase, atoms numbered as in the SMILES, hydrogens last, ±0.004 eV)

## C#CCCC(=O)/N=C/c1ccc(F)cc1

| conformer | shape | energy above the lowest (eV) |
| --- | --- | --- |
| 1 | C2-C3-C4-C5 -58°; C3-C4-C5-O6 137°; C4-C5-N7-C8 134°; N7-C8-C9-C10 0° | 0.000 |
| 2 | C2-C3-C4-C5 70°; C3-C4-C5-O6 21°; C4-C5-N7-C8 139°; N7-C8-C9-C10 -1° | 0.007 |
| 3 | C2-C3-C4-C5 -70°; C3-C4-C5-O6 -25°; C4-C5-N7-C8 -141°; N7-C8-C9-C10 179° | 0.007 |
| 4 | C2-C3-C4-C5 180°; C3-C4-C5-O6 0°; C4-C5-N7-C8 -180°; N7-C8-C9-C10 -180° | 0.018 |

## C#CCCC(=O)/N=C\c1ccc(F)cc1

| conformer | shape | energy above the lowest (eV) |
| --- | --- | --- |
| 1 | C2-C3-C4-C5 73°; C3-C4-C5-O6 11°; C4-C5-N7-C8 93°; N7-C8-C9-C10 -170° | 0.000 |
| 2 | C2-C3-C4-C5 -179°; C3-C4-C5-O6 -2°; C4-C5-N7-C8 -88°; N7-C8-C9-C10 158° | 0.014 |
| 3 | C2-C3-C4-C5 179°; C3-C4-C5-O6 4°; C4-C5-N7-C8 88°; N7-C8-C9-C10 21° | 0.014 |
| 4 | C2-C3-C4-C5 179°; C3-C4-C5-O6 2°; C4-C5-N7-C8 90°; N7-C8-C9-C10 19° | 0.014 |
| 5 | C2-C3-C4-C5 -63°; C3-C4-C5-O6 156°; C4-C5-N7-C8 114°; N7-C8-C9-C10 25° | 0.042 |